# Vibrations (calculated, gas phase, harmonic)

## O=C(O)C[C@@H]1CC[C@@H]1Cl, C6H9ClO2

Vibrational wavenumbers, cm⁻¹: 43, 54, 108, 169, 225, 329, 337, 376, 489, 540, 626, 656, 667, 693, 781, 888, 904, 909, 945, 990, 1019, 1074, 1102, 1156, 1174, 1200, 1219, 1248, 1269, 1273, 1290, 1299, 1315, 1379, 1436, 1461, 1479, 1502, 1813, 3057, 3067, 3073, 3074, 3108, 3133, 3146, 3154, 3772
Zero-point energy: 91.5 kcal/mol
Entropy at 298.15 K (vibrations below 60 cm^-1 counted as 60): 396.9 J/(mol K)
Rotational constants (GHz): 2.209, 0.941, 0.802

## O=C(O)C[C@@H]1CC[C@H]1Cl, C6H9ClO2

Vibrational wavenumbers, cm⁻¹: 36, 58, 120, 140, 185, 307, 346, 378, 462, 527, 582, 630, 658, 763, 809, 891, 892, 907, 946, 987, 1035, 1094, 1115, 1159, 1167, 1212, 1214, 1248, 1252, 1260, 1295, 1307, 1318, 1388, 1440, 1464, 1490, 1509, 1816, 3045, 3065, 3080, 3084, 3091, 3101, 3146, 3156, 3772
Zero-point energy: 91.4 kcal/mol
Entropy at 298.15 K (vibrations below 60 cm^-1 counted as 60): 401.7 J/(mol K)
Rotational constants (GHz): 2.623, 0.690, 0.596